Computed conformers (isolated molecules, atoms numbered as in the SMILES, hydrogens last, ±0.1 kcal/mol)

**O/C=C/C=C/C=C/c1ccncc1**

{"conformer": "1", "shape": "H14-O1-C2-C3 0°; C2-C3-C4-C5 -180°; C4-C5-C6-C7 -180°; C6-C7-C8-C9 179°", "delta_e_kcal_per_mol": 0.00}
{"conformer": "2", "shape": "H14-O1-C2-C3 -179°; C2-C3-C4-C5 180°; C4-C5-C6-C7 179°; C6-C7-C8-C9 -5°", "delta_e_kcal_per_mol": 0.93}
{"conformer": "3", "shape": "H14-O1-C2-C3 -3°; C2-C3-C4-C5 -30°; C4-C5-C6-C7 180°; C6-C7-C8-C9 179°", "delta_e_kcal_per_mol": 3.20}
{"conformer": "4", "shape": "H14-O1-C2-C3 0°; C2-C3-C4-C5 179°; C4-C5-C6-C7 -25°; C6-C7-C8-C9 171°", "delta_e_kcal_per_mol": 3.34}

**O/C=C/C=C/C=C\c1ccncc1**

{"conformer": "1", "shape": "H14-O1-C2-C3 0°; C2-C3-C4-C5 -180°; C4-C5-C6-C7 -177°; C6-C7-C8-C9 -143°", "delta_e_kcal_per_mol": 0.00}
{"conformer": "2", "shape": "H14-O1-C2-C3 180°; C2-C3-C4-C5 180°; C4-C5-C6-C7 -177°; C6-C7-C8-C9 -144°", "delta_e_kcal_per_mol": 0.99}
{"conformer": "3", "shape": "H14-O1-C2-C3 -3°; C2-C3-C4-C5 -29°; C4-C5-C6-C7 -176°; C6-C7-C8-C9 -143°", "delta_e_kcal_per_mol": 3.23}
{"conformer": "4", "shape": "H14-O1-C2-C3 0°; C2-C3-C4-C5 179°; C4-C5-C6-C7 36°; C6-C7-C8-C9 -139°", "delta_e_kcal_per_mol": 3.92}
{"conformer": "5", "shape": "H14-O1-C2-C3 173°; C2-C3-C4-C5 -30°; C4-C5-C6-C7 177°; C6-C7-C8-C9 -40°", "delta_e_kcal_per_mol": 3.98}

**O/C=C/C=C\C=C/c1ccncc1**

{"conformer": "1", "shape": "H14-O1-C2-C3 1°; C2-C3-C4-C5 180°; C4-C5-C6-C7 173°; C6-C7-C8-C9 -37°", "delta_e_kcal_per_mol": 0.00}
{"conformer": "2", "shape": "H14-O1-C2-C3 -180°; C2-C3-C4-C5 179°; C4-C5-C6-C7 174°; C6-C7-C8-C9 -39°", "delta_e_kcal_per_mol": 0.87}
{"conformer": "3", "shape": "H14-O1-C2-C3 3°; C2-C3-C4-C5 177°; C4-C5-C6-C7 -46°; C6-C7-C8-C9 152°", "delta_e_kcal_per_mol": 2.23}
{"conformer": "4", "shape": "H14-O1-C2-C3 -176°; C2-C3-C4-C5 -175°; C4-C5-C6-C7 49°; C6-C7-C8-C9 -151°", "delta_e_kcal_per_mol": 3.76}

**OC/C=C/C=C\C=C/Br**

{"conformer": "1", "shape": "H10-O1-C2-C3 56°; O1-C2-C3-C4 -121°; C3-C4-C5-C6 180°; C5-C6-C7-C8 179°", "delta_e_kcal_per_mol": 0.00}
{"conformer": "2", "shape": "H10-O1-C2-C3 -64°; O1-C2-C3-C4 -8°; C3-C4-C5-C6 178°; C5-C6-C7-C8 179°", "delta_e_kcal_per_mol": 0.18}
{"conformer": "3", "shape": "H10-O1-C2-C3 -171°; O1-C2-C3-C4 -126°; C3-C4-C5-C6 180°; C5-C6-C7-C8 179°", "delta_e_kcal_per_mol": 1.14}
{"conformer": "4", "shape": "H10-O1-C2-C3 -64°; O1-C2-C3-C4 -115°; C3-C4-C5-C6 -179°; C5-C6-C7-C8 -180°", "delta_e_kcal_per_mol": 1.39}
{"conformer": "5", "shape": "H10-O1-C2-C3 59°; O1-C2-C3-C4 -119°; C3-C4-C5-C6 -40°; C5-C6-C7-C8 174°", "delta_e_kcal_per_mol": 3.01}

**OC/C=C/C=C\C=C\C(F)F**

{"conformer": "1", "shape": "H12-O1-C2-C3 -57°; O1-C2-C3-C4 121°; C3-C4-C5-C6 -180°; C5-C6-C7-C8 -179°; C7-C8-C9-F10 122°", "delta_e_kcal_per_mol": 0.00}
{"conformer": "2", "shape": "H12-O1-C2-C3 66°; O1-C2-C3-C4 7°; C3-C4-C5-C6 -178°; C5-C6-C7-C8 -179°; C7-C8-C9-F10 -121°", "delta_e_kcal_per_mol": 0.09}
{"conformer": "3", "shape": "H12-O1-C2-C3 -171°; O1-C2-C3-C4 -127°; C3-C4-C5-C6 180°; C5-C6-C7-C8 -180°; C7-C8-C9-F10 -121°", "delta_e_kcal_per_mol": 1.04}
{"conformer": "4", "shape": "H12-O1-C2-C3 66°; O1-C2-C3-C4 115°; C3-C4-C5-C6 179°; C5-C6-C7-C8 180°; C7-C8-C9-F10 -121°", "delta_e_kcal_per_mol": 1.36}
{"conformer": "5", "shape": "H12-O1-C2-C3 -58°; O1-C2-C3-C4 120°; C3-C4-C5-C6 -176°; C5-C6-C7-C8 42°; C7-C8-C9-F10 119°", "delta_e_kcal_per_mol": 2.82}

**OC/C=C/C=C/C=C\C1CCC1**

{"conformer": "1", "shape": "H13-O1-C2-C3 55°; O1-C2-C3-C4 -120°; C3-C4-C5-C6 180°; C5-C6-C7-C8 -179°; C7-C8-C9-C10 -130°", "delta_e_kcal_per_mol": 0.00}
{"conformer": "2", "shape": "H13-O1-C2-C3 62°; O1-C2-C3-C4 8°; C3-C4-C5-C6 -179°; C5-C6-C7-C8 179°; C7-C8-C9-C10 -127°", "delta_e_kcal_per_mol": 0.54}
{"conformer": "3", "shape": "H13-O1-C2-C3 -171°; O1-C2-C3-C4 -126°; C3-C4-C5-C6 179°; C5-C6-C7-C8 -180°; C7-C8-C9-C10 -130°", "delta_e_kcal_per_mol": 1.30}
{"conformer": "4", "shape": "H13-O1-C2-C3 62°; O1-C2-C3-C4 7°; C3-C4-C5-C6 -179°; C5-C6-C7-C8 -180°; C7-C8-C9-C10 179°", "delta_e_kcal_per_mol": 2.35}